Calculated bond strengths (gas phase, 298.15 K, machine-learned potential, ±0.5 kcal/mol)

**Sc1ncon1**

bond: radicals formed; bond dissociation enthalpy (kcal/mol)
- S-H: [S]c1ncon1 + hydrogen atom ([H]); 86.8
- C-S: sulfanyl radical ([SH]) + [c]1ncon1; 94.1
- C-H: Sc1n[c]on1 + hydrogen atom ([H]); 119.2

**CCc1ccc2cc[nH]c2c1**

- C-C: methyl radical ([CH3]) + [CH2]c1ccc2cc[nH]c2c1; 76.5
- C-H: C[CH]c1ccc2cc[nH]c2c1 + hydrogen atom ([H]); 86.4
- N-H: CCc1ccc2c(c1)[N]C=C2 + hydrogen atom ([H]); 91.4
- C-H: [CH2]Cc1ccc2cc[nH]c2c1 + hydrogen atom ([H]); 101.6
- C-C: ethyl radical ([CH2]C) + [c]1ccc2cc[nH]c2c1; 102.1
- C-H: CCc1c[c]c2cc[nH]c2c1 + hydrogen atom ([H]); 112.9
- C-H: CCc1[c]cc2cc[nH]c2c1 + hydrogen atom ([H]); 112.9
- C-H: CCc1[c]c2[nH]ccc2cc1 + hydrogen atom ([H]); 113.4
- C-H: CCc1ccc2c[c][nH]c2c1 + hydrogen atom ([H]); 119.1
- C-H: CCc1ccc2[c]c[nH]c2c1 + hydrogen atom ([H]); 119.7